Calculated reaction thermochemistry (isolated molecules, 298.15 K, machine-learned potential, ±2 kJ/mol)

reaction                                       type                                           ΔH (kJ/mol)  ΔG (kJ/mol)
C=CC=CC[SiH3] + Br ⇌ [SiH3]CC=CCCBr            addition of hydrogen bromide to the C=C bond   -53.3        -10.4
C=CC=CC[SiH3] + O ⇌ C=CC(O)CC[SiH3]            addition of water to the C=C bond              -20.1        25.9
C=CC=CC[SiH3] + C=CC=C ⇌ C=CC1CC=CCC1C[SiH3]   Diels-Alder reaction with 1,3-butadiene        -142.4       -80.8
C=CC=CC[SiH3] + Cl ⇌ C=CCC(Cl)C[SiH3]          addition of hydrogen chloride to the C=C bond  -43.2        2.5
C=CC=CC[SiH3] + BrBr ⇌ [SiH3]CC=CC(Br)CBr      addition of bromine to the C=C bond            -107.6       -60.8
C=CC=CC[SiH3] + Cl ⇌ [SiH3]CC=CCCCl            addition of hydrogen chloride to the C=C bond  -43.7        -1.3
C=CC=CC[SiH3] + Br ⇌ C=CC(Br)CC[SiH3]          addition of hydrogen bromide to the C=C bond   -50.3        -6.6
C=CC=CC[SiH3] + ClCl ⇌ C=CC=CC([SiH3])Cl + Cl  chlorination of a saturated carbon             -112.6       -110.3